Computed isomers (gas phase, 298.15 K)

C18H27NO3 (±1.3 kJ/mol):

isomer	enthalpy above the lowest of these (kJ/mol)
NC[C@H]1CCO[C@@H]2CCCOC[C@@]2(COc2ccccc2)C1	0
NC[C@H]1CCO[C@H]2CCCOC[C@@]2(COc2ccccc2)C1	1
NC[C@H]1CCO[C@H]2CCCOC[C@]2(COc2ccccc2)C1	3
NC[C@H]1CCO[C@@H]2CCCOC[C@]2(COc2ccccc2)C1	21

C7H10FNOS (±0.9 kJ/mol):

isomer	enthalpy above the lowest of these (kJ/mol)
C=C[C@H](NC(C)=O)S/C=C\F	0
C=C[C@H](NC(C)=O)S/C=C/F	1

C12H15N2OPS (±3 kJ/mol):

isomer	enthalpy above the lowest of these (kJ/mol)
CSc1cc2cc(OCP(C)C)ccc2nn1	0
CNC#Cc1cccc([P@](C)[C@@H](S)C(N)=O)c1	14

C15H24N4O2 (±1.3 kJ/mol):

isomer	enthalpy above the lowest of these (kJ/mol)
COC(=O)[C@]1(CCCc2nccnn2)CCCC[C@@H](C)N1	0
COC(=O)[C@]1(CCCc2nccnn2)CCCC[C@H](C)N1	3

C5H4BrN3OS (±2 kJ/mol):

isomer	enthalpy above the lowest of these (kJ/mol)
CSc1nn(C#N)c(Br)c1O	0
C=COc1nc(S)nnc1Br	8

C10H19F3N2O (±1.1 kJ/mol):

isomer	enthalpy above the lowest of these (kJ/mol)
CC(C)[C@H]1CCN[C@@H](CO)CN1C(F)(F)F	0
CC(C)[C@H]1CCN[C@H](CO)CN1C(F)(F)F	8